# Conformers of C#CC/N=C(\CC1CC1)OC (computed, isolated molecules, atoms numbered as in the SMILES, hydrogens last, ±0.4 kJ/mol)

conformer: shape, relative energy (kJ/mol)
1: C2-C3-N4-C5 -76°; N4-C5-C6-C7 -111°; C5-C6-C7-C8 85°; N4-C5-O10-C11 1°, 0.00
2: C2-C3-N4-C5 82°; N4-C5-C6-C7 90°; C5-C6-C7-C8 150°; N4-C5-O10-C11 -2°, 0.08
3: C2-C3-N4-C5 102°; N4-C5-C6-C7 -78°; C5-C6-C7-C8 -150°; N4-C5-O10-C11 2°, 0.11
4: C2-C3-N4-C5 -82°; N4-C5-C6-C7 -91°; C5-C6-C7-C8 -46°; N4-C5-O10-C11 0°, 0.80